Calculated bonds broken and formed (isolated molecules, 298.15 K, bond dissociation enthalpies in kcal/mol, ±0.5 kcal/mol)

FCC1C=C1 + ClCl → Cl + FC(Cl)C1C=C1; broken H-C in FCC1C=C1 96.9, Cl-Cl in ClCl 57.8; formed H-Cl in Cl 103.0, C-Cl in FC(Cl)C1C=C1 83.9; ΔH 154.7 - 186.9 = -32.2 kcal/mol

C=CCCC(=O)OC + C → CC + C=CCCC(=O)O; broken C-O in C=CCCC(=O)OC 87.8, C-H in C 104.7; formed C-C in CC 90.0, O-H in C=CCCC(=O)O 109.8; ΔH 192.5 - 199.8 = -7.3 kcal/mol

CC(=O)NCC(N)O + OO → NC(O)O + CC(=O)NCO; broken C-C in CC(=O)NCC(N)O 83.7, O-O in OO 50.1; formed C-O in NC(O)O 101.3, C-O in CC(=O)NCO 93.0; ΔH 133.8 - 194.3 = -60.5 kcal/mol